# Computed heats of reaction (isolated molecules, 298.15 K, ±3 kJ/mol)

reaction: type, heat of reaction (kJ/mol), ΔG (kJ/mol)
- NCCCC(Br)CO + ClCl -> NC(Cl)CCC(Br)CO + Cl: chlorination of a saturated carbon, -151, -147
- NCCCC(Br)CO + Cl -> NCCCC(Cl)CO + Br: exchange of bromine for chlorine, 9, 8
- NCCCC(Br)CO -> NCCC=CCO + Br: loss of hydrogen bromide, 75, 33
- NCCCC(Br)CO -> NCCCC(Br)C=O + [H][H]: loss of hydrogen from the alcohol, 87, 49
- Nc1ccc(CCC(Br)Br)cc1 + ClCl -> Nc1ccc(C(Cl)CC(Br)Br)cc1 + Cl: chlorination of a saturated carbon, -124, -121
- Nc1ccc(CCC(Br)Br)cc1 + O[N+](=O)[O-] -> Nc1ccc(CCC(Br)Br)cc1[N+](=O)[O-] + O: nitration of the aromatic ring with nitric acid, -134, -126
- Nc1ccc(CCC(Br)Br)cc1 + N -> Nc1ccc(CCC(N)Br)cc1 + Br: exchange of bromine for amino, -17, -16
- Nc1ccc(CCC(Br)Br)cc1 -> Nc1ccc(CC=CBr)cc1 + Br: loss of hydrogen bromide, 66, 19
- O=C(O)CCC(Br)c1ccc(C(F)(F)F)cc1 + N -> NC(CCC(=O)O)c1ccc(C(F)(F)F)cc1 + Br: exchange of bromine for amino, 16, 20
- O=C(O)CCC(Br)c1ccc(C(F)(F)F)cc1 + ClCl -> O=C(O)C(Cl)CC(Br)c1ccc(C(F)(F)F)cc1 + Cl: chlorination of a saturated carbon, -101, -98
- O=C(O)CCC(Br)c1ccc(C(F)(F)F)cc1 + Cl -> O=C(O)CCC(Cl)c1ccc(C(F)(F)F)cc1 + Br: exchange of bromine for chlorine, 9, 8
- O=C(O)CCC(Br)c1ccc(C(F)(F)F)cc1 + ClCl -> O=C(O)CCC(Br)c1ccc(C(F)(F)F)cc1Cl + Cl: chlorination of the aromatic ring, -113, -108
- O=C(O)CCCCBr + C -> CCCCCBr + O=CO: exchange of groups with methane, 43, 33
- O=C(O)CCCCBr + N -> NCCCCC(=O)O + Br: exchange of bromine for amino, 25, 33
- O=C(O)CCCCBr -> CCCCBr + O=C=O: loss of carbon dioxide, -26, -71
- O=C(O)CCCCBr -> C=CCCC(=O)O + Br: loss of hydrogen bromide, 73, 28